Enthalpies of isomers (computed, isolated molecules, 298.15 K, ±1.1 kJ/mol)

C12H15NO4

{"isomer": "COc1ccc(CC(=O)O/N=C/CCO)cc1", "relative_enthalpy_kj_per_mol": 0.0}
{"isomer": "COc1ccc(CC(=O)O/N=C\\CCO)cc1", "relative_enthalpy_kj_per_mol": 10.1}

C15H24N2O2S

{"isomer": "CC(=O)N[C@@H]1CC[C@@H](/N=C/[C@H]2CC[C@H]3SCCC[C@H]23)O1", "relative_enthalpy_kj_per_mol": 0.0}
{"isomer": "CC(=O)N[C@@H]1CC[C@H](/N=C/[C@@H]2CC[C@H]3SCCC[C@H]23)O1", "relative_enthalpy_kj_per_mol": 3.5}
{"isomer": "CC(=O)N[C@@H]1CC[C@@H](/N=C/[C@H]2CC[C@@H]3SCCC[C@@H]32)O1", "relative_enthalpy_kj_per_mol": 4.4}
{"isomer": "CC(=O)N[C@@H]1CC[C@@H](/N=C\\[C@@H]2CC[C@H]3SCCC[C@@H]23)O1", "relative_enthalpy_kj_per_mol": 20.5}

C12H20OS

{"isomer": "C1CC[C@@H]2[C@@H](C1)CO[C@@H]1CCCS[C@@H]21", "relative_enthalpy_kj_per_mol": 0.0}
{"isomer": "C1CC[C@@H]2[C@@H](C1)CO[C@H]1CCCS[C@H]21", "relative_enthalpy_kj_per_mol": 11.8}
{"isomer": "C1CC[C@@H]2[C@@H](C1)CO[C@H]1CCCS[C@@H]21", "relative_enthalpy_kj_per_mol": 13.9}
{"isomer": "C1CC[C@@H]2[C@H](C1)CO[C@@H]1CCCS[C@H]21", "relative_enthalpy_kj_per_mol": 15.4}